## Geometry, calculated (isolated molecules, Å, at the energy minimum)

22
C9H11ClO
C 2.8115 -0.2057 1.3837
H 0.1495 -0.7002 0.0312
C -2.2668 -1.6566 -0.7531
C 0.2537 0.6283 -2.2039
C -0.6513 0.0473 0.0471
H 0.7714 2.2141 2.0228
H 0.2340 1.2118 -3.1129
Cl 3.4822 0.3057 -0.1258
H -2.7794 0.0985 0.2833
H -1.9708 -1.1205 1.2548
H -2.6495 -3.2092 -2.3589
C 1.7053 0.3042 1.9168
C -0.6266 0.8325 -1.2271
H 1.3861 -0.1137 2.8640
H 3.3889 -0.9844 1.8559
H 1.0147 -0.1363 -2.1172
H -1.3826 1.6058 -1.3161
C 0.8369 1.3739 1.3332
C -1.9892 -0.6539 0.2702
O -0.4954 0.9088 1.1719
C -2.4654 -2.4838 -1.6064
H 1.2429 1.7334 0.3864
SMILES: C#CC[C@@H](C=C)OC/C=C\Cl

22
C9H11FO
H 1.2503 2.2404 0.9331
C 3.1996 -0.1932 -1.7465
H -0.9974 0.3195 1.8742
C 0.0669 0.5296 1.7275
H 0.5587 0.4838 2.6973
C -0.7955 2.6321 0.7916
F -0.6555 3.8560 0.2613
H 0.5224 -1.9200 -2.0086
C -2.4339 -1.0290 -0.4738
C -1.2511 -1.4835 -0.0644
C 0.2461 1.8820 1.1159
H -1.8322 2.3538 0.9212
H -2.5160 -0.0844 -0.9968
O 0.6818 -0.4946 0.9605
C 0.0385 -0.7507 -0.2790
H -3.3441 -1.5866 -0.3080
H -0.1591 0.1903 -0.8025
H 1.2888 -2.4684 -0.5205
C 2.2235 -0.8330 -1.4476
C 1.0200 -1.5829 -1.0988
H 4.0645 0.3658 -2.0029
H -1.1763 -2.4266 0.4669
SMILES: C#CC[C@@H](C=C)OC/C=C/F

29
C11H15NO2
C -0.5043 0.4892 1.3785
H -1.4063 1.4566 -3.6279
H 0.4827 1.9283 0.1700
C -1.0952 0.8173 -2.8143
O -2.2965 -0.5525 0.1281
C -1.9008 -2.3337 -1.3604
H -0.4945 -0.7863 -0.8617
N 1.8297 1.0815 1.4957
C -1.5696 -0.8779 -1.0470
C 0.5482 1.1971 0.9635
H 4.1695 0.7400 2.4258
H 4.9702 1.3614 0.9670
H -2.9848 -2.4332 -1.4378
H -1.8459 1.4755 0.0476
O 2.7859 2.5645 0.0734
C -1.9570 0.0258 -2.1782
H -3.0066 0.0179 -2.4534
H 4.4799 2.4748 2.2358
C -1.8544 0.6447 0.7598
C 2.8959 1.7929 1.0048
C -1.3906 -3.2511 -0.3448
H 1.9821 0.4409 2.2536
C -0.9452 -4.0036 0.4844
H -0.5656 -4.6731 1.2148
H -0.3994 -0.2560 2.1598
H -2.6098 0.8496 1.5164
H -0.0488 0.8405 -2.5359
C 4.2056 1.5607 1.7128
H -1.4744 -2.5917 -2.3305
SMILES: C#CC[C@@H](C=C)OC/C=C/NC(C)=O